Computed conformers (isolated molecules, atoms numbered as in the SMILES, hydrogens last, ±0.4 kJ/mol)

O=[N+]([O-])/C=C/C=C/C=C/c1ccc([N+](=O)[O-])cc1

| conformer | shape | ΔE (kJ/mol) |
| --- | --- | --- |
| 1 | O1-N2-C4-C5 0°; C4-C5-C6-C7 180°; C6-C7-C8-C9 180°; C8-C9-C10-C11 -180°; C12-C13-N14-O15 0° | 0.00 |
| 2 | O1-N2-C4-C5 2°; C4-C5-C6-C7 -17°; C6-C7-C8-C9 -179°; C8-C9-C10-C11 -172°; C12-C13-N14-O15 179° | 13.74 |
| 3 | O1-N2-C4-C5 -179°; C4-C5-C6-C7 -180°; C6-C7-C8-C9 -26°; C8-C9-C10-C11 -15°; C12-C13-N14-O15 1° | 13.96 |
| 4 | O1-N2-C4-C5 180°; C4-C5-C6-C7 179°; C6-C7-C8-C9 19°; C8-C9-C10-C11 -178°; C12-C13-N14-O15 179° | 14.12 |

O=[N+]([O-])/C=C/C=C/C=C\c1ccc([N+](=O)[O-])cc1

| conformer | shape | ΔE (kJ/mol) |
| --- | --- | --- |
| 1 | O1-N2-C4-C5 180°; C4-C5-C6-C7 -180°; C6-C7-C8-C9 -176°; C8-C9-C10-C11 -141°; C12-C13-N14-O15 -180° | 0.00 |
| 2 | O1-N2-C4-C5 178°; C4-C5-C6-C7 -25°; C6-C7-C8-C9 -176°; C8-C9-C10-C11 -140°; C12-C13-N14-O15 179° | 13.52 |
| 3 | O1-N2-C4-C5 1°; C4-C5-C6-C7 180°; C6-C7-C8-C9 36°; C8-C9-C10-C11 47°; C12-C13-N14-O15 1° | 16.10 |

O=[N+]([O-])/C=C/C=C\C=C/c1ccc([N+](=O)[O-])cc1

| conformer | shape | ΔE (kJ/mol) |
| --- | --- | --- |
| 1 | O1-N2-C4-C5 0°; C4-C5-C6-C7 -179°; C6-C7-C8-C9 -174°; C8-C9-C10-C11 -141°; C12-C13-N14-O15 0° | 0.00 |
| 2 | O1-N2-C4-C5 1°; C4-C5-C6-C7 167°; C6-C7-C8-C9 -49°; C8-C9-C10-C11 -46°; C12-C13-N14-O15 -177° | 8.31 |
| 3 | O1-N2-C4-C5 -2°; C4-C5-C6-C7 -34°; C6-C7-C8-C9 168°; C8-C9-C10-C11 -36°; C12-C13-N14-O15 2° | 11.05 |

O=[N+]([O-])/C=C/C=C\C=C\c1ccc([N+](=O)[O-])cc1

| conformer | shape | ΔE (kJ/mol) |
| --- | --- | --- |
| 1 | O1-N2-C4-C5 0°; C4-C5-C6-C7 -179°; C6-C7-C8-C9 179°; C8-C9-C10-C11 -6°; C12-C13-N14-O15 -179° | 0.00 |
| 2 | O1-N2-C4-C5 -2°; C4-C5-C6-C7 -172°; C6-C7-C8-C9 39°; C8-C9-C10-C11 -169°; C12-C13-N14-O15 180° | 13.71 |
| 3 | O1-N2-C4-C5 -178°; C4-C5-C6-C7 -38°; C6-C7-C8-C9 175°; C8-C9-C10-C11 -178°; C12-C13-N14-O15 179° | 13.81 |